Dissociation curves, calculated (gas phase, molecules kept rigid in the shapes that they have in contact, zero with the same shapes far apart, from a machine-learned potential, ±0.4 kJ/mol):

methyl formate (COC=O) and methanethiol (CS), O···S:

distance (Å)  energy (kJ/mol)
3.11          -7.6
3.31          -13.4
3.51          -14.7
3.71          -13.9
3.91          -12.2
4.21          -9.6
4.51          -7.2
5.01          -4.5
5.51          -2.8
6.51          -1.2
7.51          -0.6
9.51          -0.2

hydroxylamine (NO) and [SiH4], N···Si:

distance (Å)  energy (kJ/mol)
2.69          -4.5
2.89          -11.0
3.09          -12.6
3.29          -11.8
3.49          -10.1
3.79          -7.4
4.09          -5.1
4.59          -2.7
5.09          -1.4
6.09          -0.5
7.09          -0.2
9.09          0.0

C=CC[SiH2]C and benzonitrile (N#Cc1ccccc1), Si···C:

distance (Å)  energy (kJ/mol)
3.43          -7.7
3.63          -14.4
3.83          -16.0
4.03          -15.1
4.23          -13.2
4.53          -10.2
4.83          -7.5
5.33          -4.4
5.83          -2.7
6.83          -1.1
7.83          -0.5
9.83          -0.1

CN(C=O)CCl and fluoromethane (CF), Cl···C:

distance (Å)  energy (kJ/mol)
3.26          -15.6
3.46          -19.9
3.66          -20.9
3.86          -20.2
4.06          -18.7
4.36          -15.9
4.66          -13.1
5.16          -9.3
5.66          -6.5
6.66          -3.4
7.66          -1.9
9.66          -0.8